Calculated heats of reaction (isolated molecules, 298.15 K, machine-learned potential, ±2 kJ/mol):

| reaction | type | reaction enthalpy (kJ/mol) |
| --- | --- | --- |
| O=CCCCl + hydroxylamine, NO ⇌ ON=CCCCl + water, O | oxime formation | -54 |
| O=CCCCl + methylamine, CN ⇌ CN=CCCCl + water, O | imine formation with methylamine | -18 |
| O=CCCCl + methanol, CO ⇌ COC(O)CCCl | addition of methanol to the carbonyl group | -53 |
| O=CCCCl + chlorine, ClCl ⇌ O=CC(Cl)CCl + hydrogen chloride, Cl | chlorination of a saturated carbon | -109 |
| O=CCCCl + methane, C ⇌ acetaldehyde, CC=O + chloroethane, CCCl | exchange of groups with methane | 6 |
| O=CCCCl + hydrogen peroxide, OO ⇌ O=C(O)CCCl + water, O | oxidation of the C(=O)-H group with hydrogen peroxide | -371 |
| O=CCCCl + hydrogen cyanide, C#N ⇌ N#CC(O)CCCl | addition of hydrogen cyanide to the carbonyl group | -58 |
| O=CCCCl + water, O ⇌ OC(O)CCCl | hydration of the carbonyl group | -33 |
| OB(O)C=CCBr + water, O ⇌ OB(O)CC(O)CBr | addition of water to the C=C bond | -61 |
| OB(O)C=CCBr + hydrogen chloride, Cl ⇌ OB(O)C=CCCl + hydrogen bromide, Br | exchange of bromine for chlorine | 11 |
| OB(O)C=CCBr + ammonia, N ⇌ NCC=CB(O)O + hydrogen bromide, Br | exchange of bromine for amino | 9 |
| OB(O)C=CCBr + hydrogen bromide, Br ⇌ OB(O)C(Br)CCBr | addition of hydrogen bromide to the C=C bond | -71 |
| OB(O)C=CCBr + bromine, BrBr ⇌ OB(O)C(Br)C(Br)CBr | addition of bromine to the C=C bond | -111 |
| OB(O)C=CCBr + hydrogen bromide, Br ⇌ OB(O)CC(Br)CBr | addition of hydrogen bromide to the C=C bond | -72 |
| OB(O)C=CCBr + chlorine, ClCl ⇌ OB(O)C=CC(Cl)Br + hydrogen chloride, Cl | chlorination of a saturated carbon | -108 |
| OB(O)C=CCBr + hydrogen, [H][H] ⇌ OB(O)CCCBr | hydrogenation of the C=C bond | -117 |
| NCC=C=CC1CCC1 + hydrogen, [H][H] ⇌ NCC=CCC1CCC1 | hydrogenation of the C=C bond | -162 |
| NCC=C=CC1CCC1 + bromine, BrBr ⇌ NCC=C(Br)C(Br)C1CCC1 | addition of bromine to the C=C bond | -167 |
| NCC=C=CC1CCC1 + hydrogen, [H][H] ⇌ NCCC=CC1CCC1 | hydrogenation of the C=C bond | -166 |
| NCC=C=CC1CCC1 + water, O ⇌ NCC=CC(O)C1CCC1 | addition of water to the C=C bond | -86 |
| NCC=C=CC1CCC1 + hydrogen chloride, Cl ⇌ NCC(Cl)C=CC1CCC1 | addition of hydrogen chloride to the C=C bond | -107 |
| NCC=C=CC1CCC1 + hydrogen chloride, Cl ⇌ NCC=C(Cl)CC1CCC1 | addition of hydrogen chloride to the C=C bond | -110 |
| NCC=C=CC1CCC1 + 1,3-butadiene, C=CC=C ⇌ NCC1CC=CCC1=CC1CCC1 | Diels-Alder reaction with 1,3-butadiene | -208 |
| NCC=C=CC1CCC1 + water, O ⇌ NCC=C(O)CC1CCC1 | addition of water to the C=C bond | -122 |